**Conformers, calculated (isolated molecules, atoms numbered as in the SMILES, hydrogens last, from a machine-learned potential, ±0.1 kcal/mol)**

**CN(C)[C@@H]1O[C@H]2CCCC[C@H]2[C@@H]1CCCCl**

conformer: shape | relative energy (kcal/mol)
1: C1-N2-C4-O5 51°; C11-C12-C13-C14 173°; C12-C13-C14-C15 -179°; C13-C14-C15-Cl16 180°; O5 on C6 equatorial; C12 on C11 axial | 0.00
2: C1-N2-C4-O5 -169°; C11-C12-C13-C14 79°; C12-C13-C14-C15 -173°; C13-C14-C15-Cl16 68°; O5 on C6 axial; C12 on C11 equatorial | 0.95
3: C1-N2-C4-O5 -71°; C11-C12-C13-C14 173°; C12-C13-C14-C15 180°; C13-C14-C15-Cl16 179° | 2.09
4: C1-N2-C4-O5 -165°; C11-C12-C13-C14 -55°; C12-C13-C14-C15 -171°; C13-C14-C15-Cl16 -177°; O5 on C6 axial; C12 on C11 equatorial | 2.80
5: C1-N2-C4-O5 -166°; C11-C12-C13-C14 -56°; C12-C13-C14-C15 -176°; C13-C14-C15-Cl16 65°; O5 on C6 axial; C12 on C11 equatorial | 3.00

**C[C@@H](c1cnsc1)[C@@H]1C[C@@H](Cc2ccsn2)[C@@H]2CSCC[C@H]2C1**

1: C1-C2-C3-C4 -135°; C1-C2-C8-C9 -176°; C9-C10-C11-C12 -54°; C10-C11-C12-C13 102° | 0.00
2: C1-C2-C3-C4 -145°; C1-C2-C8-C9 -59°; C9-C10-C11-C12 -54°; C10-C11-C12-C13 109° | 0.34
3: C1-C2-C3-C4 -149°; C1-C2-C8-C9 -60°; C9-C10-C11-C12 63°; C10-C11-C12-C13 -100° | 0.73
4: C1-C2-C3-C4 -145°; C1-C2-C8-C9 -58°; C9-C10-C11-C12 -160°; C10-C11-C12-C13 -148° | 0.89
5: C1-C2-C3-C4 44°; C1-C2-C8-C9 174°; C9-C10-C11-C12 56°; C10-C11-C12-C13 -98° | 0.90